Calculated geometry and vibrations of COC(=O)c1n[nH]c(Oc2c(S)cc(SC)cc2C(=O)O)n1, C12H11N3O5S2 (isolated molecules, Å, at the energy minimum)

Harmonic vibrations (cm^-1): 15, 24, 40, 48, 56, 72, 88, 119, 130, 135, 155, 159, 181, 183, 204, 229, 251, 262, 306, 319, 326, 358, 365, 380, 389, 432, 447, 478, 484, 539, 576, 610, 621, 648, 667, 677, 718, 746, 758, 781, 801, 814, 820, 839, 860, 883, 902, 908, 976, 990, 993, 1017, 1041, 1092, 1119, 1153, 1167, 1186, 1215, 1221, 1245, 1258, 1263, 1301, 1318, 1358, 1386, 1415, 1420, 1466, 1478, 1484, 1495, 1497, 1498, 1507, 1515, 1586, 1607, 1618, 1784, 1802, 2594, 3047, 3066, 3139, 3148, 3152, 3184, 3209, 3211, 3595, 3768
Zero-point energy: 144.9 kcal/mol
Entropy at 298.15 K (vibrations below 60 cm^-1 counted as 60): 639.1 J/(mol K)
Rotational constants (GHz): 0.400, 0.126, 0.106

33
COC(=O)c1n[nH]c(Oc2c(S)cc(SC)cc2C(=O)O)n1 C12H11N3O5S2
H 3.208 2.848 3.934
C 0.998 2.757 1.933
O -0.921 4.231 -1.371
O -1.514 2.211 -2.093
C -0.890 -2.513 -1.615
H -1.554 4.456 -2.064
H 1.911 -1.370 -0.273
H 2.326 3.559 5.295
C -0.963 -3.985 -1.443
O -2.148 -4.467 -1.821
C 1.590 0.778 0.648
N -1.909 -1.775 -2.026
H -2.173 -6.159 -0.619
H -3.264 -6.128 -2.034
O 0.692 0.496 -1.574
H 1.855 1.961 4.695
C -2.274 -5.885 -1.666
N -1.382 -0.538 -2.018
O -0.056 -4.646 -1.012
H 2.333 1.204 2.596
H -1.510 -6.397 -2.244
C 0.737 1.196 -0.373
S 1.072 3.800 3.343
C 0.038 2.404 -0.257
C -0.104 -0.589 -1.613
C -0.864 2.892 -1.333
C 1.689 1.560 1.806
H -1.894 0.298 -2.257
H -0.353 4.120 0.956
S 2.655 -0.617 0.557
C 0.181 3.184 0.885
N 0.253 -1.822 -1.349
C 2.233 2.939 4.407